Computed bond dissociation enthalpies (isolated molecules, 298.15 K, from a machine-learned potential, ±2 kJ/mol):

**SC1=NNCC1**

bond	radicals formed	bond dissociation enthalpy (kJ/mol)
S-H	[S]C1=NNCC1 + [H]	317.0
C-H	SC1=NNC[CH]1 + [H]	347.0
N-H	SC1=N[N]CC1 + [H]	349.0
C-S	[SH] + [C]1=NNCC1	373.6
C-H	SC1=NN[CH]C1 + [H]	377.9

**c1ccc(C2=NNCC2)cc1**

bond	radicals formed	bond dissociation enthalpy (kJ/mol)
C-H	[CH]1CNN=C1c1ccccc1 + [H]	346.1
N-H	c1ccc(C2=N[N]CC2)cc1 + [H]	346.2
C-H	[CH]1CC(c2ccccc2)=NN1 + [H]	371.2
C-H	[c]1cccc(C2=NNCC2)c1 + [H]	470.7
C-H	[c]1ccc(C2=NNCC2)cc1 + [H]	472.2
C-H	[c]1ccccc1C1=NNCC1 + [H]	477.2
C-C	[c]1ccccc1 + [C]1=NNCC1	503.5

**c1coc(C2=NNCC2)c1**

bond	radicals formed	bond dissociation enthalpy (kJ/mol)
N-H	c1coc(C2=N[N]CC2)c1 + [H]	338.8
C-H	[CH]1CNN=C1c1ccco1 + [H]	343.8
C-H	[CH]1CC(c2ccco2)=NN1 + [H]	372.5
C-H	[c]1coc(C2=NNCC2)c1 + [H]	501.4
C-H	[c]1ccc(C2=NNCC2)o1 + [H]	502.1
C-H	[c]1ccoc1C1=NNCC1 + [H]	504.4
C-C	[c]1ccco1 + [C]1=NNCC1	537.1